Calculated enthalpies of homolysis of Nc1cnc(C(=O)O)nc1 (gas phase, 298.15 K, machine-learned potential, ±2 kJ/mol):

bond,radicals formed,enthalpy of homolysis (kJ/mol)
C-N,amino radical ([NH2]) + O=C(O)c1nc[c]cn1,449
C-C,Nc1cn[c]nc1 + O=[C]O,423
C-O,Nc1cnc([C]=O)nc1 + hydroxyl radical ([OH]),463
N-H,[NH]c1cnc(C(=O)O)nc1 + hydrogen atom ([H]),393
C-H,Nc1[c]nc(C(=O)O)nc1 + hydrogen atom ([H]),444
O-H,Nc1cnc(C([O])=O)nc1 + hydrogen atom ([H]),459